## Computed conformers of NN(C#C[C@H]1CCCNC1)[C@H]1CSCS1 (gas phase, atoms numbered as in the SMILES, hydrogens last, from a machine-learned potential, ±0.1 kcal/mol)

conformer	shape	ΔE (kcal/mol)
1	H16-N1-N2-C3 151°; N1-N2-C11-C12 -70°; C4 on C5 equatorial	0.00
2	H16-N1-N2-C3 -88°; N1-N2-C11-C12 171°; C4 on C5 equatorial	0.30
3	H16-N1-N2-C3 -163°; N1-N2-C11-C12 179°; C4 on C5 equatorial	0.70
4	H16-N1-N2-C3 28°; N1-N2-C11-C12 173°; C4 on C5 equatorial	0.90
5	H16-N1-N2-C3 -80°; N1-N2-C11-C12 -173°; C4 on C5 equatorial	2.72